## Geometry (calculated, isolated molecules, Å, at the energy minimum)

### C[Si](C)(C)/C(C[N+](=O)[O-])=N\O, C5H12N2O3Si

23
C[Si](C)(C)/C(C[N+](=O)[O-])=N\O
C 1.10 0.42 0.19
N 1.29 1.05 -2.21
O 0.34 1.78 -1.97
H -2.89 0.56 0.67
H -0.21 -1.99 -1.51
H 0.13 -2.38 1.52
O 1.78 0.86 -3.31
H 2.07 -0.69 -1.41
H -1.93 -1.74 -1.24
H -1.87 1.71 -0.21
C -1.89 0.99 0.61
Si -0.64 -0.36 0.32
H -1.69 1.51 1.54
H -1.00 -0.54 -2.14
C 1.93 0.33 -1.06
N 1.71 1.05 1.12
C -0.62 -1.61 1.70
H 2.90 0.80 -0.92
H -0.41 -1.14 2.66
O 0.94 1.11 2.29
H 1.50 1.62 2.88
H -1.60 -2.10 1.77
C -0.96 -1.23 -1.30

Rotational constants (GHz): 1.292, 0.724, 0.598

### C[Si](C)(C)[C@@H]1C[C@@H]1/C=C/CO, C9H18OSi

29
C[Si](C)(C)[C@@H]1C[C@@H]1/C=C/CO
H 2.16 -1.95 -2.80
H 0.05 -1.47 1.56
H -0.87 1.16 -2.99
H -2.09 1.28 3.51
C -1.70 1.92 2.72
H -2.37 0.48 -1.13
C -0.42 0.96 -2.03
H 2.65 -2.99 -1.46
H 0.43 1.59 -1.79
H -2.08 3.74 2.18
H 2.65 0.63 -1.10
H -0.61 1.99 2.86
H -3.04 1.18 1.14
C -0.40 -0.46 -1.52
C 0.51 -2.16 0.85
H 1.36 -2.64 1.35
O -2.31 3.19 2.93
C -1.06 1.11 0.46
C 1.81 -2.46 -1.90
H -0.95 -1.15 -2.16
C -2.00 1.36 1.37
C 2.38 0.01 -0.24
C -1.32 0.58 -0.89
H 2.07 0.68 0.57
H -0.22 -2.93 0.60
H 3.28 -0.50 0.09
H -0.02 1.31 0.71
H 1.07 -3.21 -2.21
Si 1.07 -1.25 -0.69

Rotational constants (GHz): 1.624, 0.433, 0.397

### C[Si](C)(C)[C@@H]1C[C@@H]1/C=C\CO, C9H18OSi

29
C[Si](C)(C)[C@@H]1C[C@@H]1/C=C\CO
C -0.26 1.79 1.35
H -0.04 2.81 -3.74
C 0.62 -2.16 -0.26
H 2.03 -1.79 2.66
H 1.23 0.32 -3.60
C 0.63 0.60 1.06
C -0.74 1.31 -2.39
H -1.30 1.60 1.56
H 1.69 -2.07 -0.42
H 0.11 -1.79 -1.15
H 1.10 2.42 -2.47
Si 0.09 -1.18 1.25
H 0.68 -2.89 2.94
C -0.78 1.11 -1.07
H 1.66 0.75 1.34
H 0.66 -1.28 3.65
C 0.36 2.00 -3.14
C 0.94 -1.84 2.77
H 0.38 -3.22 -0.14
H 0.98 2.20 -0.41
C -1.76 -1.33 1.49
H -2.33 -1.09 0.59
O 0.97 1.12 -4.08
H -1.64 0.57 -0.67
C 0.20 1.55 -0.06
H -1.54 0.93 -3.00
H -2.11 -0.69 2.30
H -2.00 -2.36 1.76
H 0.17 2.63 1.88

Rotational constants (GHz): 1.505, 0.480, 0.437

### C[Si](C)(C)[C@@H]1C[C@H]1/C=C/CO, C9H18OSi

29
C[Si](C)(C)[C@@H]1C[C@H]1/C=C/CO
H -1.16 -2.13 0.99
C 2.62 0.05 -0.81
H 0.49 -2.33 -1.63
H 3.53 -0.41 -1.20
C -2.39 1.78 -0.90
H -1.89 1.58 1.13
O -2.48 4.11 -1.52
C 2.72 -1.76 1.66
H 3.05 -0.92 2.28
H 2.16 -2.44 2.31
H 2.91 0.92 -0.22
H -1.56 4.13 -1.27
H 0.33 0.52 1.59
H -1.06 -0.57 -0.94
H 2.02 -3.11 -1.22
C -1.13 -1.08 1.21
C 0.15 -0.32 0.92
Si 1.66 -1.16 0.24
C -3.10 3.08 -0.76
C 1.14 -2.63 -0.80
H 3.60 -2.28 1.30
H 0.60 -3.38 -0.21
H -3.17 3.36 0.30
H -4.12 3.01 -1.15
C -1.09 -0.13 0.05
H -2.32 1.36 -1.89
H 2.02 0.39 -1.65
H -1.71 -0.77 2.07
C -1.82 1.14 0.14

Rotational constants (GHz): 1.751, 0.366, 0.341

### COC(=O)c1cnnnc1, C5H5N3O2

15
COC(=O)c1cnnnc1
H -0.60 2.57 -0.39
H -2.42 -2.08 0.41
C 0.31 2.02 -0.59
N 2.63 0.79 -1.14
O -0.48 -1.35 0.48
O -1.80 0.47 0.55
C 0.41 0.66 -0.31
H 1.82 -0.97 -0.44
H -1.82 -1.68 2.03
C -1.55 -2.10 1.06
C 1.62 0.08 -0.61
C -0.75 -0.06 0.28
N 1.33 2.70 -1.12
N 2.47 2.08 -1.38
H -1.17 -3.11 1.17

Rotational constants (GHz): 3.779, 0.850, 0.697